# Geometry (computed, gas phase, Å, at the energy minimum)

24
C9H13ClS
H -0.7464 0.4021 3.4787
C -0.7493 -1.4854 2.3016
H -2.3513 0.0069 2.7173
H -1.4582 -2.2506 2.0273
C 0.7725 0.2848 1.2011
C 0.7938 1.7441 0.8572
C -0.2858 2.4960 0.6442
H 0.3671 0.6438 -1.5169
H 1.3498 0.1344 2.1186
H -0.4389 0.1327 -3.6770
H -0.6068 -1.5885 -4.0832
C -0.5935 -0.3099 1.3870
H 1.2716 -2.1381 -2.4636
C 0.7865 -1.1707 -2.5070
C -1.2819 -0.1390 2.7122
H 1.7811 2.1813 0.7649
C 0.8460 -0.3291 -1.4704
H 0.1413 -1.8470 2.7951
S 1.7616 -0.6585 -0.0216
H -1.2851 2.0928 0.7312
H -0.1886 3.5418 0.3919
Cl 1.2501 -0.6312 -5.1282
H -1.2211 -0.2988 0.5053
C 0.0853 -0.8140 -3.7659

Structure: C=C[C@H](S/C=C/CCl)C1CC1

24
C9H13ClS
C -1.4891 -1.2942 -0.2048
H -1.5787 3.4445 1.4160
C -2.1822 -1.6208 0.8856
H 1.0160 3.3481 -0.2481
H -1.8185 1.1434 0.7607
C 2.2897 -1.6716 -0.7864
H 1.2174 -3.1058 0.5323
H 2.9659 -1.7157 -1.6257
H 1.5276 -3.7335 -1.1482
C 0.2350 3.9046 0.2627
H -1.9440 -1.3701 -1.1865
C 0.8171 -1.6304 -1.0675
H 2.6443 -1.0949 0.0552
Cl 1.0083 4.7398 1.6520
C 1.4345 -2.8758 -0.5005
H -1.7430 -1.5430 1.8719
S 0.0364 0.9185 -0.7783
H -3.1993 -1.9782 0.8193
C -0.0784 -0.8092 -0.1777
H 0.5130 -1.6634 -2.1058
C -0.8530 3.0121 0.7392
H 0.3071 -0.8298 0.8438
H -0.1329 4.6937 -0.3877
C -0.9931 1.7314 0.3784

Structure: C=C[C@H](S/C=C\CCl)C1CC1

9
C2H3ClO3
H -0.2361 1.0447 1.1586
O -0.5166 -0.7197 -1.2533
C 0.0916 0.0555 0.8480
H 1.4188 -0.3702 -0.8957
O -0.9645 -0.8833 0.9128
Cl 0.4847 1.7419 -1.2744
O -1.6299 -0.6185 -0.3213
C 0.4577 0.0678 -0.6519
H 0.8944 -0.3180 1.4772

Structure: Cl[C@H]1COOO1

23
C8H12O3
C 0.7041 1.5017 0.2458
H -0.0827 1.3652 2.6816
C 1.7351 0.7165 1.0070
H 2.4751 1.3996 1.4230
O 0.5415 0.7907 3.1329
C -0.9774 -1.1179 -2.0553
H 1.8800 -0.6352 2.6759
C -0.0685 -0.4728 -1.0628
H -3.0262 -3.5480 -1.8907
H -0.2553 3.3679 -0.0258
C 1.1087 -0.0674 2.1596
H -1.7273 -0.4223 -2.4305
C -1.6806 -2.3214 -1.4817
C 0.5140 2.8089 0.4903
C -0.1512 0.8191 -0.7255
H 0.3622 -0.7712 1.7823
O -1.4335 -2.8464 -0.4292
H -0.9124 1.4339 -1.1966
H 2.2569 0.0234 0.3447
H 0.6663 -1.1179 -0.6001
H -0.4222 -1.4752 -2.9275
H 1.1323 3.3415 1.1990
O -2.6389 -2.7728 -2.3164

Structure: C=C(/C=C/CC(=O)O)CCO

23
C8H12O3
C -0.9662 1.9253 0.6611
H -2.7726 -0.8551 -0.3986
H 3.4264 -2.4007 -0.7169
H -0.9528 2.8243 0.0365
H 1.0736 -0.0150 1.8041
C 1.7488 -1.7640 -0.2077
H -1.6701 2.0959 1.4758
C -2.4553 -0.0152 0.2043
C 0.3045 -1.7469 -0.6276
H -3.0115 0.1988 1.1065
H -0.3036 -1.5934 0.2591
O 2.2079 -1.1729 0.7406
H -0.6394 1.2445 -2.1364
C -1.4179 0.7455 -0.1539
C -0.6381 0.4672 -1.3783
H 1.1521 1.5787 0.4391
C 0.4291 1.7300 1.2446
H 0.7172 2.6353 1.7837
O 2.5188 -2.4866 -1.0367
O 0.4461 0.6349 2.1392
H 0.0614 -2.7046 -1.0861
H 0.6413 -0.7027 -2.5439
C 0.1003 -0.6233 -1.6085

Structure: C=C(/C=C\CC(=O)O)CCO

32
C13H17NO
C 1.8366 -0.0175 0.8934
H -0.7310 2.2377 -2.4379
H 2.9560 -0.6039 4.0402
H -2.9833 2.9838 -2.7241
C -1.1402 -2.9589 -1.2114
H -2.4338 -0.9822 -0.1820
H 1.3998 -2.4695 -1.3043
O -1.0564 0.4733 -0.7129
N -2.2248 3.6542 -2.7313
H 1.6666 0.7968 0.2010
C -1.4570 2.7917 -0.5164
H -2.2111 -3.0964 -1.1493
H -2.5887 4.4922 -2.2952
H 1.4858 -3.3727 1.1213
H -1.0982 -0.7206 0.9644
C -1.1108 3.1255 -1.9367
C -1.4500 1.5629 0.0023
C 2.5561 -0.8024 3.0560
C 1.7338 -2.3591 1.4109
C -1.3650 -0.7741 -0.0966
H 2.5822 1.2565 2.4497
C -0.5605 -1.8445 -0.7646
H -1.7595 3.5965 0.1411
H 2.4094 -2.9224 3.3661
H 1.1021 -0.7431 -1.5015
C 1.5262 -1.3191 0.5045
C 2.2487 -2.1056 2.6764
H -1.7319 1.3685 1.0314
C 2.3478 0.2411 2.1619
C 0.9237 -1.5998 -0.8506
H -0.3144 3.8703 -1.9585
H -0.5583 -3.7594 -1.6473

Structure: C=C(CO/C=C\CN)Cc1ccccc1